## Reaction enthalpies from bond strengths, calculated (gas phase, 298.15 K, bond dissociation enthalpies in kcal/mol, machine-learned potential, ±0.5 kcal/mol)

Nc1oc(CO)cc1O + methane (C) -> Cc1oc(CO)cc1O + ammonia (N); broken C-N in Nc1oc(CO)cc1O 113.9, C-H in methane (C) 104.7; formed C-C in Cc1oc(CO)cc1O 113.8, N-H in ammonia (N) 107.2; ΔH 218.6 - 221.0 = -2.4 kcal/mol

C#CCc1ccon1 + hydrogen fluoride (F) -> fluoromethylacetylene (C#CCF) + c1cnoc1; broken C-C in C#CCc1ccon1 96.7, F-H in hydrogen fluoride (F) 136.3; formed C-F in fluoromethylacetylene (C#CCF) 97.5, C-H in c1cnoc1 117.2; ΔH 233.0 - 214.7 = 18.3 kcal/mol

C#Cc1cc(Br)on1 + ammonia (N) -> Nc1cc(Br)on1 + acetylene (C#C); broken C-C in C#Cc1cc(Br)on1 141.2, N-H in ammonia (N) 107.2; formed C-N in Nc1cc(Br)on1 110.2, C-H in acetylene (C#C) 133.2; ΔH 248.4 - 243.4 = 5.0 kcal/mol